**Computed effects of one substituent (isolated molecules, 298.15 K, ±0.5 kcal/mol)**

Bond dissociation enthalpy:

substituent: molecule, product, bond dissociation enthalpy (kcal/mol)
2-furyl: O=C(Cc1ccco1)SCC1CC1, O=[C]SCC1CC1 + [CH2]c1ccco1, 66.6
methylthio: CSCC(=O)SCC1CC1, [CH2]SC + O=[C]SCC1CC1, 74.5
amino: NCC(=O)SCC1CC1, [CH2]N + O=[C]SCC1CC1, 75.8
methyl: CCC(=O)SCC1CC1, [CH2]C + O=[C]SCC1CC1, 82.5
H: CC(=O)SCC1CC1, [CH3] + O=[C]SCC1CC1, 83.4

Hydrolysis of the C(=O)-O bond with O:

substituent: molecule, product, reaction enthalpy (kcal/mol)
acetamido: CC(=O)NC(N)C(=O)OCC#N, CC(=O)NC(N)C(=O)O + N#CCO, -1.4
hydroxy: N#CCOC(=O)C(N)O, N#CCO + NC(O)C(=O)O, 0.7
dimethylamino: CN(C)C(N)C(=O)OCC#N, CN(C)C(N)C(=O)O + N#CCO, 2.0
H: N#CCOC(=O)CN, N#CCO + NCC(=O)O, 2.2
ethyl: CCC(N)C(=O)OCC#N, CCC(N)C(=O)O + N#CCO, 2.6

Proton affinity:

substituent: molecule, product, proton affinity (kcal/mol)
cyano: CSc1cc(C#N)ccn1, CSc1cc(C#N)cc[nH+]1, 213.3
methylsulfonyl: CSc1cc(S(C)(=O)=O)ccn1, CSc1cc(S(C)(=O)=O)cc[nH+]1, 217.0
carboxy: CSc1cc(C(=O)O)ccn1, CSc1cc(C(=O)O)cc[nH+]1, 220.4
fluoro: CSc1cc(F)ccn1, CSc1cc(F)cc[nH+]1, 220.6
amino: CSc1cc(N)ccn1, CSc1cc(N)cc[nH+]1, 234.7